# Star of single atoms of S, S21, computed

Start (Å):
S (0.03, 6.77, -0.00); S (-0.58, 4.90, 0.04); S (-1.13, 3.03, -0.01); S (-1.86, 1.25, 0.07); S (-2.42, -0.60, 0.08); S (-2.94, -2.53, 0.02); S (-3.62, -4.30, -0.09); S (-1.74, -3.77, 0.01); S (-0.21, -2.83, 0.08); S (1.43, -1.50, -0.04); S (2.92, -0.44, -0.08); S (4.44, 0.81, -0.01); S (6.17, 1.86, -0.04); S (2.89, 2.01, 0.08); S (1.05, 2.11, 0.01); S (-3.00, 2.03, -0.04); S (-4.83, 2.14, -0.01); S (-4.48, 0.68, 0.01); S (1.57, -3.87, -0.06); S (3.30, -5.04, -0.04); S (2.90, -2.46, -0.00)

Relaxed: 2 S5, 2 S4 and S3
Energy released: 49.5 eV, ±2%

Heated to 2200 K, 1.5 ps at each temperature: S6, S3 and 6 S2